Calculated tautomers (gas phase, 298.15 K, from a machine-learned potential, ±1.9 kJ/mol)

tautomer A: tautomer B; ΔH (A to B) (kJ/mol); ΔG (A to B) (kJ/mol)
COC(O)(O)CNC(C)=O: COC(O)(O)CN=C(C)O; 65.7; 68.2
COC(O)(O)CNC(C)=O: C=C(O)NCC(O)(O)OC; 111.7; 114.9